## Tautomeric equilibria, computed (gas phase, 298.15 K, machine-learned potential, ±4 kJ/mol)

tautomer A	tautomer B	ΔH (A to B) (kJ/mol)	ΔG (A to B) (kJ/mol)
C#CC(C(=N)O)(c1ccc(C(=O)O)cn1)[N+](=O)[O-]	C#CC(C(N)=O)(c1ccc(C(=O)O)cn1)[N+](=O)[O-]	-48	-51
C#CC(C(=N)O)n1nc(C#N)c(C(COC(F)(F)F)NC)n1	C#CC(C(N)=O)n1nc(C#N)c(C(COC(F)(F)F)NC)n1	-57	-57
C#CC(=C(N)O)n1nc(C#N)c(C(COC(F)(F)F)NC)n1	C#CC(C(N)=O)n1nc(C#N)c(C(COC(F)(F)F)NC)n1	-40	-42
C#CC(C)(CN(c1coc(F)n1)C1(C(C)=O)NCCO1)OCCO	C#CC(C)(CN(c1coc(F)n1)C1(C(=C)O)NCCO1)OCCO	58	58